Computed geometry of CP(C)[C@H]1NCC[C@]1(SCc1nnn[nH]1)B(O)O, C8H17BN5O2PS (gas phase, Å, at the energy minimum):

35
CP(C)[C@H]1NCC[C@]1(SCc1nnn[nH]1)B(O)O
C -2.852 1.441 1.152
P -1.346 0.520 1.686
C -2.030 -1.170 1.501
C -0.378 0.688 0.078
N -0.323 2.073 -0.416
C 0.643 2.794 0.444
C 1.585 1.700 0.977
C 1.139 0.412 0.228
S 1.552 -1.003 1.280
C 1.686 -2.406 0.130
C 0.472 -2.667 -0.681
N -0.508 -3.487 -0.370
N -1.420 -3.386 -1.371
N -1.031 -2.548 -2.270
N 0.164 -2.089 -1.856
B 1.885 0.425 -1.184
O 3.098 -0.185 -1.323
O 1.331 1.034 -2.262
H -3.192 1.147 0.156
H -2.690 2.519 1.181
H -3.647 1.219 1.863
H -2.431 -1.345 0.501
H -1.270 -1.918 1.712
H -2.837 -1.287 2.225
H -0.849 0.057 -0.682
H -1.232 2.516 -0.421
H 1.169 3.539 -0.150
H 0.148 3.304 1.273
H 1.436 1.562 2.048
H 2.637 1.923 0.810
H 1.842 -3.265 0.779
H 2.558 -2.269 -0.502
H 0.654 -1.403 -2.408
H 3.477 0.003 -2.186
H 0.559 1.555 -1.944

Rotational constants (GHz): 0.441, 0.360, 0.276